**Conformers of C#CCOc1ncon1, computed (isolated molecules, atoms numbered as in the SMILES, hydrogens last, ±0.1 kcal/mol)**

conformer: shape | energy above the lowest (kcal/mol)
1: C2-C3-O4-C5 180°; C3-O4-C5-N6 -180° | 0.00
2: C2-C3-O4-C5 76°; C3-O4-C5-N6 -177° | 0.20
3: C2-C3-O4-C5 72°; C3-O4-C5-N6 14° | 1.18
4: C2-C3-O4-C5 -180°; C3-O4-C5-N6 0° | 1.68